Relaxed molecules: computed positions (Å); atoms in the order of the SMILES, hydrogens last

CC#CC[C@H](C=O)c1ccco1:

Angles: C1–C2–C3 180°, C2–C3–C4 179°, C3–C4–C5 113°, C4–C5–C6 111°, C4–C5–C8 113°, C6–C5–C8 109°, C5–C6–O7 124°, C5–C8–C9 133°, C5–C8–O12 117°, C9–C8–O12 110°, C8–C9–C10 106°, C9–C10–C11 106°, C10–C11–O12 111°, C8–O12–C11 107°

C5 [C@H]: H18, C6, C8 anticlockwise seen from C4

| atom | x (Å) | y (Å) | z (Å) |
| --- | --- | --- | --- |
| C1 | -3.12 | 0.67 | 2.19 |
| C2 | -1.73 | 0.28 | 1.94 |
| C3 | -0.59 | -0.04 | 1.73 |
| C4 | 0.79 | -0.42 | 1.46 |
| C5 | 0.96 | -1.08 | 0.10 |
| C6 | 2.37 | -1.63 | -0.07 |
| O7 | 3.21 | -1.61 | 0.79 |
| C8 | 0.66 | -0.17 | -1.04 |
| C9 | 0.52 | 1.18 | -1.14 |
| C10 | 0.27 | 1.45 | -2.53 |
| C11 | 0.29 | 0.24 | -3.15 |
| O12 | 0.53 | -0.75 | -2.26 |
| H13 | -3.17 | 1.47 | 2.92 |
| H14 | -3.69 | -0.17 | 2.58 |
| H15 | -3.59 | 1.00 | 1.27 |
| H16 | 1.45 | 0.45 | 1.52 |
| H17 | 1.15 | -1.11 | 2.23 |
| H18 | 0.29 | -1.94 | 0.02 |
| H19 | 2.59 | -2.04 | -1.07 |
| H20 | 0.56 | 1.89 | -0.34 |
| H21 | 0.10 | 2.40 | -2.99 |
| H22 | 0.16 | -0.06 | -4.17 |

N#CCC[C@H](F)C#N:

Angles: N1–C2–C3 177°, C2–C3–C4 111°, C3–C4–C5 111°, C4–C5–F6 109°, C4–C5–C7 111°, F6–C5–C7 109°, C5–C7–N8 178°

C5 [C@H]: H13, F6, C7 anticlockwise seen from C4

| atom | x (Å) | y (Å) | z (Å) |
| --- | --- | --- | --- |
| N1 | 1.56 | 2.37 | -1.01 |
| C2 | 0.55 | 1.80 | -0.93 |
| C3 | -0.69 | 1.04 | -0.77 |
| C4 | -0.59 | 0.06 | 0.40 |
| C5 | 0.51 | -0.97 | 0.17 |
| F6 | 0.23 | -1.68 | -0.98 |
| C7 | 0.60 | -1.91 | 1.30 |
| N8 | 0.65 | -2.61 | 2.21 |
| H9 | -0.89 | 0.51 | -1.69 |
| H10 | -1.50 | 1.74 | -0.59 |
| H11 | -1.53 | -0.46 | 0.52 |
| H12 | -0.37 | 0.59 | 1.33 |
| H13 | 1.48 | -0.49 | 0.04 |

CCC/C=C/S:

Angles: C1–C2–C3 112°, C2–C3–C4 112°, C3–C4–C5 123°, C4–C5–S6 127°

C4=C5 E: C3 and S6 on opposite sides

| atom | x (Å) | y (Å) | z (Å) |
| --- | --- | --- | --- |
| C1 | -0.09 | 2.02 | -1.54 |
| C2 | -0.15 | 0.57 | -1.10 |
| C3 | 0.35 | 0.38 | 0.33 |
| C4 | 0.34 | -1.06 | 0.75 |
| C5 | -0.39 | -1.52 | 1.77 |
| S6 | -0.49 | -3.18 | 2.33 |
| H7 | -0.70 | 2.65 | -0.90 |
| H8 | -0.45 | 2.14 | -2.56 |
| H9 | 0.93 | 2.40 | -1.50 |
| H10 | -1.18 | 0.20 | -1.16 |
| H11 | 0.44 | -0.05 | -1.77 |
| H12 | -0.26 | 0.97 | 1.02 |
| H13 | 1.37 | 0.78 | 0.39 |
| H14 | 0.96 | -1.74 | 0.18 |
| H15 | -1.01 | -0.86 | 2.35 |
| H16 | 0.35 | -3.70 | 1.43 |

FC(F)(F)[C@H]1CCC=C1Cl:

Angles: F1–C2–F3 108°, F1–C2–F4 107°, F1–C2–C5 112°, F3–C2–F4 107°, F3–C2–C5 112°, F4–C2–C5 110°, C2–C5–C6 111°, C2–C5–C9 113°, C6–C5–C9 102°, C5–C6–C7 106°, C6–C7–C8 103°, C7–C8–C9 112°, C5–C9–C8 113°, C5–C9–Cl10 121°, C8–C9–Cl10 126°

| atom | x (Å) | y (Å) | z (Å) |
| --- | --- | --- | --- |
| F1 | 1.84 | -0.09 | -1.06 |
| C2 | 1.64 | 0.79 | -0.08 |
| F3 | 2.62 | 0.65 | 0.81 |
| F4 | 1.76 | 2.01 | -0.62 |
| C5 | 0.27 | 0.63 | 0.55 |
| C6 | -0.85 | 0.73 | -0.51 |
| C7 | -1.25 | -0.73 | -0.84 |
| C8 | -0.76 | -1.49 | 0.36 |
| C9 | 0.05 | -0.75 | 1.11 |
| Cl10 | 0.82 | -1.26 | 2.55 |
| H11 | 0.19 | 1.40 | 1.32 |
| H12 | -0.55 | 1.30 | -1.38 |
| H13 | -1.70 | 1.24 | -0.06 |
| H14 | -0.75 | -1.08 | -1.74 |
| H15 | -2.32 | -0.83 | -0.99 |
| H16 | -1.02 | -2.52 | 0.57 |

FCCO[SiH2]C(F)(F)F:

Angles: F1–C2–C3 108°, C2–C3–O4 111°, C3–O4–Si5 125°, O4–Si5–C6 104°, Si5–C6–F7 111°, Si5–C6–F8 113°, Si5–C6–F9 113°, F7–C6–F8 107°, F7–C6–F9 107°, F8–C6–F9 107°

| atom | x (Å) | y (Å) | z (Å) |
| --- | --- | --- | --- |
| F1 | 0.96 | -2.16 | -0.47 |
| C2 | 1.97 | -1.20 | -0.60 |
| C3 | 1.60 | -0.02 | 0.25 |
| O4 | 0.39 | 0.56 | -0.18 |
| Si5 | -1.08 | -0.10 | 0.03 |
| C6 | -2.24 | 1.41 | 0.27 |
| F7 | -3.51 | 1.01 | 0.47 |
| F8 | -2.26 | 2.23 | -0.79 |
| F9 | -1.90 | 2.16 | 1.34 |
| H10 | 2.91 | -1.65 | -0.28 |
| H11 | 2.02 | -0.92 | -1.65 |
| H12 | 2.38 | 0.74 | 0.18 |
| H13 | 1.52 | -0.34 | 1.30 |
| H14 | -1.60 | -0.82 | -1.14 |
| H15 | -1.16 | -0.90 | 1.27 |

C=C/C=C(/CC(=O)O)C(=O)c1ccc(C#N)cc1:

Angles: C1–C2–C3 122°, C2–C3–C4 128°, C3–C4–C5 122°, C3–C4–C9 124°, C5–C4–C9 114°, C4–C5–C6 111°, C5–C6–O7 125°, C5–C6–O8 112°, O7–C6–O8 124°, C4–C9–O10 119°, C4–C9–C11 121°, O10–C9–C11 121°, C9–C11–C12 121°, C9–C11–C18 118°, C12–C11–C18 121°, C11–C12–C13 120°, C12–C13–C14 120°, C13–C14–C15 120°, C13–C14–C17 121°, C15–C14–C17 120°, C14–C15–N16 180°, C14–C17–C18 119°, C11–C18–C17 120°

C3=C4 Z: C2 and C9 on the same side

| atom | x (Å) | y (Å) | z (Å) |
| --- | --- | --- | --- |
| C1 | -0.77 | -3.58 | -0.46 |
| C2 | -0.13 | -2.41 | -0.30 |
| C3 | 0.33 | -1.63 | -1.43 |
| C4 | 0.97 | -0.44 | -1.41 |
| C5 | 1.49 | 0.19 | -2.66 |
| C6 | 0.86 | 1.54 | -2.90 |
| O7 | 0.04 | 2.05 | -2.19 |
| O8 | 1.33 | 2.11 | -4.02 |
| C9 | 1.35 | 0.29 | -0.16 |
| O10 | 2.48 | 0.73 | -0.06 |
| C11 | 0.35 | 0.51 | 0.93 |
| C12 | -1.02 | 0.57 | 0.66 |
| C13 | -1.91 | 0.83 | 1.69 |
| C14 | -1.43 | 1.02 | 2.99 |
| C15 | -2.36 | 1.28 | 4.06 |
| N16 | -3.10 | 1.49 | 4.92 |
| C17 | -0.06 | 0.97 | 3.26 |
| C18 | 0.83 | 0.73 | 2.22 |
| H19 | -1.10 | -4.16 | 0.39 |
| H20 | -0.98 | -3.97 | -1.45 |
| H21 | 0.07 | -2.05 | 0.70 |
| H22 | 0.16 | -2.08 | -2.40 |
| H23 | 1.30 | -0.44 | -3.53 |
| H24 | 2.57 | 0.34 | -2.59 |
| H25 | 0.89 | 2.97 | -4.09 |
| H26 | -1.37 | 0.43 | -0.35 |
| H27 | -2.97 | 0.89 | 1.50 |
| H28 | 0.29 | 1.13 | 4.27 |
| H29 | 1.89 | 0.70 | 2.40 |